## Bond strengths, computed (gas phase, 298.15 K, some bonds left out, from a machine-learned potential, ±1.9 kJ/mol)

### O=C(O)CC1CC1=O

bond	radicals formed	bond dissociation enthalpy (kJ/mol)
C-O	O=[C]CC1CC1=O + hydroxyl radical ([OH])	457.6
C-C	O=[C]O + [CH2]C1CC1=O	372.6
O-H	[O]C(=O)CC1CC1=O + hydrogen atom ([H])	461.0
C-H	O=C(O)[CH]C1CC1=O + hydrogen atom ([H])	379.1

### O=C1CC1B(O)O

bond	radicals formed	bond dissociation enthalpy (kJ/mol)
B-O	O=C1CC1[B]O + hydroxyl radical ([OH])	622.0
O-H	[O]B(O)C1CC1=O + hydrogen atom ([H])	479.2